## Computed conformers of CC(=O)O/C=C\[C@@H]1C[C@H]1OC(C)=O (isolated molecules, atoms numbered as in the SMILES, hydrogens last, machine-learned potential, ±0.1 kcal/mol)

conformer: shape, ΔE (kcal/mol)
- 1: C1-C2-O4-C5 180°; C2-O4-C5-C6 180°; C5-C6-C7-C8 -146°; C8-C9-O10-C11 161°; C9-O10-C11-C12 -180°, 0.00
- 2: C1-C2-O4-C5 -179°; C2-O4-C5-C6 -177°; C5-C6-C7-C8 -146°; C8-C9-O10-C11 -93°; C9-O10-C11-C12 180°, 0.17
- 3: C1-C2-O4-C5 -180°; C2-O4-C5-C6 -168°; C5-C6-C7-C8 134°; C8-C9-O10-C11 -179°; C9-O10-C11-C12 -178°, 0.20
- 4: C1-C2-O4-C5 180°; C2-O4-C5-C6 -180°; C5-C6-C7-C8 -43°; C8-C9-O10-C11 155°; C9-O10-C11-C12 180°, 1.00
- 5: C1-C2-O4-C5 -178°; C2-O4-C5-C6 179°; C5-C6-C7-C8 38°; C8-C9-O10-C11 165°; C9-O10-C11-C12 -180°, 1.18